**Isomers (calculated, isolated molecules, 298.15 K)**

C9H7ClO2 (±2 kJ/mol):

| isomer | enthalpy above the lowest of these (kJ/mol) |
| --- | --- |
| O=C(O)/C=C/c1cccc(Cl)c1 | 0 |
| O=Cc1cccc(C(=O)CCl)c1 | 52 |
| ClCc1ccc(-c2ccco2)o1 | 136 |
| O=CCC(=O)c1cccc(Cl)c1 | 58 |

C16H22F2N2S (±1.3 kJ/mol):

| isomer | enthalpy above the lowest of these (kJ/mol) |
| --- | --- |
| C[C@@H]([C@@H]1CSC[C@@H]1NCc1ccccn1)[C@@H]1C[C@@H]1C(F)F | 17 |
| C[C@@H]([C@@H]1CSC[C@@H]1NCc1ccccn1)[C@@H]1C[C@H]1C(F)F | 0 |
| C[C@@H]([C@H]1CSC[C@@H]1NCc1ccccn1)[C@@H]1C[C@H]1C(F)F | 2 |
| C[C@@H]([C@H]1CSC[C@H]1NCc1ccccn1)[C@@H]1C[C@H]1C(F)F | 5 |

C12H17ClFN5O3 (±1.3 kJ/mol):

| isomer | enthalpy above the lowest of these (kJ/mol) |
| --- | --- |
| CN[C@@H]1[C@@H]2NC[C@H](F)[C@H]2[C@](C)(Oc2nncn2C(=O)O)[C@H]1Cl | 46 |
| CN[C@@H]1[C@@H]2NC[C@@H](F)[C@@H]2[C@@](C)(Oc2nncn2C(=O)O)[C@@H]1Cl | 4 |
| CN[C@@H]1[C@@H]2NC[C@@H](F)[C@H]2[C@@](C)(Oc2nncn2C(=O)O)[C@@H]1Cl | 35 |
| CN[C@@H]1[C@@H]2NC[C@@H](F)[C@@H]2[C@](C)(Oc2nncn2C(=O)O)[C@@H]1Cl | 0 |

C8H11NO2 (±0.9 kJ/mol):

| isomer | enthalpy above the lowest of these (kJ/mol) |
| --- | --- |
| O=C[C@@H]1C(=O)N[C@H]1C1CCC1 | 0 |
| O=C[C@@H]1C(=O)N[C@@H]1C1CCC1 | 8 |

C10H14O4S (±1 kJ/mol):

| isomer | enthalpy above the lowest of these (kJ/mol) |
| --- | --- |
| C[S@@](=O)[C@@H](O)[C@@H](O)COc1ccccc1 | 6 |
| C[S@@](=O)[C@@H](O)[C@H](O)COc1ccccc1 | 7 |
| C[S@@](=O)[C@H](O)[C@H](O)COc1ccccc1 | 4 |
| C[S@@](=O)[C@H](O)[C@@H](O)COc1ccccc1 | 0 |

C13H11NO2 (±1.1 kJ/mol):

| isomer | enthalpy above the lowest of these (kJ/mol) |
| --- | --- |
| C(=C/Oc1ccccc1)/C=N\c1ccco1 | 17 |
| C(=C\Oc1ccccc1)/C=N/c1ccco1 | 0 |
| C(/C=C/Oc1ccccc1)=N/c1ccco1 | 14 |
| C(=C/Oc1ccccc1)/C=N/c1ccco1 | 1 |

C5H4N2O (±1.5 kJ/mol):

| isomer | enthalpy above the lowest of these (kJ/mol) |
| --- | --- |
| N#Cc1cocc1N | 0 |
| C#Cc1noc(C)n1 | 170 |
| N#C[C@@H]1C=C1C(N)=O | 119 |

C13H23N3O6S (±1.4 kJ/mol):

| isomer | enthalpy above the lowest of these (kJ/mol) |
| --- | --- |
| CCO[C@@]1(C(=O)O/C=N/O)C[C@H]2CC[C@@H](CN)[C@H]2[C@H]1S(N)(=O)=O | 1 |
| CCO[C@@]1(C(=O)O/C=N\O)C[C@@H]2CC[C@H](CN)[C@@H]2[C@@H]1S(N)(=O)=O | 0 |
| CCO[C@@]1(C(=O)O/C=N/O)C[C@H]2CC[C@H](CN)[C@@H]2[C@@H]1S(N)(=O)=O | 23 |
| CCO[C@@]1(C(=O)O/C=N/O)C[C@@H]2CC[C@H](CN)[C@H]2[C@H]1S(N)(=O)=O | 2 |